## Calculated enthalpies of isomers (gas phase, 298.15 K, ±1.1 kJ/mol)

### C5H9BrO2

{"isomer": "O=CCC[C@@H](Br)CO", "enthalpy_above_the_lowest_of_these_kj_per_mol": 108}
{"isomer": "CC(=O)C[C@@H](O)CBr", "enthalpy_above_the_lowest_of_these_kj_per_mol": 77}
{"isomer": "COC(=O)CCCBr", "enthalpy_above_the_lowest_of_these_kj_per_mol": 54}
{"isomer": "CC(=O)OCCCBr", "enthalpy_above_the_lowest_of_these_kj_per_mol": 46}
{"isomer": "CC[C@@H](Br)OC(C)=O", "enthalpy_above_the_lowest_of_these_kj_per_mol": 40}
{"isomer": "O=C(O)CCCCBr", "enthalpy_above_the_lowest_of_these_kj_per_mol": 14}
{"isomer": "CC[C@@H](Br)CC(=O)O", "enthalpy_above_the_lowest_of_these_kj_per_mol": 8}
{"isomer": "C[C@@H](Br)CCC(=O)O", "enthalpy_above_the_lowest_of_these_kj_per_mol": 0}

### C12H19NO3S

{"isomer": "COC(=O)[C@@]12CCC[C@H]1CC[C@H](NC(C)=O)S2", "enthalpy_above_the_lowest_of_these_kj_per_mol": 12}
{"isomer": "COC(=O)[C@@]12CCC[C@@H]1CC[C@H](NC(C)=O)S2", "enthalpy_above_the_lowest_of_these_kj_per_mol": 3}
{"isomer": "COC(=O)[C@@]12CCC[C@H]1CC[C@@H](NC(C)=O)S2", "enthalpy_above_the_lowest_of_these_kj_per_mol": 3}
{"isomer": "COC(=O)[C@@]12CCC[C@@H]1CC[C@@H](NC(C)=O)S2", "enthalpy_above_the_lowest_of_these_kj_per_mol": 0}

### C9H15NO

{"isomer": "C=C/C=C(/CN)C(=O)C(C)C", "enthalpy_above_the_lowest_of_these_kj_per_mol": 13}
{"isomer": "C=C/C=C(\\CN)C(=O)C(C)C", "enthalpy_above_the_lowest_of_these_kj_per_mol": 0}

### C13H16F2

{"isomer": "CC(C)(C)c1cccc(/C=C\\C(F)F)c1", "enthalpy_above_the_lowest_of_these_kj_per_mol": 6}
{"isomer": "CC(C)(C)c1cccc(/C=C/C(F)F)c1", "enthalpy_above_the_lowest_of_these_kj_per_mol": 0}